Enthalpies of isomers, calculated (isolated molecules, 298.15 K)

C16H18 (±0.011 eV)

isomer: enthalpy above the lowest of these (eV)
C=C[C@H](C#CC)C[C@H](C=C)c1ccccc1: 0.000
C=C[C@H](C#CC)C[C@@H](C=C)c1ccccc1: 0.021

C8H14O (±0.008 eV)

C1COC[C@H]2CC[C@H]2C1: 0.000
C1COC[C@H]2CC[C@@H]2C1: 0.055

C7H7BrO3 (±0.02 eV)

O=C(O)C[C@H](Br)c1ccco1: 0.000
O=C(O)[C@H](Br)Cc1ccco1: 0.069
O=C(O)[C@H](CBr)c1ccco1: 0.071